**Conformers (calculated, isolated molecules, atoms numbered as in the SMILES, hydrogens last, ±0.1 kcal/mol)**

C=C[C@H]1C[C@H]1[C@H]1CO1:

{"conformer": "1", "shape": "C1-C2-C3-C4 148°; C4-C5-C6-C7 -55°", "delta_e_kcal_per_mol": 0.00}
{"conformer": "2", "shape": "C1-C2-C3-C4 150°; C4-C5-C6-C7 -173°", "delta_e_kcal_per_mol": 1.54}
{"conformer": "3", "shape": "C1-C2-C3-C4 19°; C4-C5-C6-C7 -169°", "delta_e_kcal_per_mol": 2.03}
{"conformer": "4", "shape": "C1-C2-C3-C4 -114°; C4-C5-C6-C7 -170°", "delta_e_kcal_per_mol": 3.25}

C=C[C@H]1C[C@H]1[C@@H]1CO1:

{"conformer": "1", "shape": "C1-C2-C3-C4 22°; C4-C5-C6-C7 -123°", "delta_e_kcal_per_mol": 0.00}
{"conformer": "2", "shape": "C1-C2-C3-C4 147°; C4-C5-C6-C7 -6°", "delta_e_kcal_per_mol": 0.20}
{"conformer": "3", "shape": "C1-C2-C3-C4 -113°; C4-C5-C6-C7 -125°", "delta_e_kcal_per_mol": 0.78}
{"conformer": "4", "shape": "C1-C2-C3-C4 20°; C4-C5-C6-C7 -3°", "delta_e_kcal_per_mol": 1.10}

C=C[C@H]1C[C@@H]1[C@H]1CO1:

{"conformer": "1", "shape": "C1-C2-C3-C4 19°; C4-C5-C6-C7 -115°", "delta_e_kcal_per_mol": 0.00}
{"conformer": "2", "shape": "C1-C2-C3-C4 -91°; C4-C5-C6-C7 -116°", "delta_e_kcal_per_mol": 0.08}
{"conformer": "3", "shape": "C1-C2-C3-C4 18°; C4-C5-C6-C7 124°", "delta_e_kcal_per_mol": 0.61}
{"conformer": "4", "shape": "C1-C2-C3-C4 16°; C4-C5-C6-C7 -11°", "delta_e_kcal_per_mol": 1.38}
{"conformer": "5", "shape": "C1-C2-C3-C4 -90°; C4-C5-C6-C7 -8°", "delta_e_kcal_per_mol": 1.57}

C=C[C@H]1C[C@@H]1[C@@H]1CO1:

{"conformer": "1", "shape": "C1-C2-C3-C4 15°; C4-C5-C6-C7 45°", "delta_e_kcal_per_mol": 0.00}
{"conformer": "2", "shape": "C1-C2-C3-C4 -87°; C4-C5-C6-C7 46°", "delta_e_kcal_per_mol": 0.24}
{"conformer": "3", "shape": "C1-C2-C3-C4 19°; C4-C5-C6-C7 167°", "delta_e_kcal_per_mol": 0.93}
{"conformer": "4", "shape": "C1-C2-C3-C4 -88°; C4-C5-C6-C7 168°", "delta_e_kcal_per_mol": 1.10}
{"conformer": "5", "shape": "C1-C2-C3-C4 18°; C4-C5-C6-C7 -58°", "delta_e_kcal_per_mol": 1.47}